## Geometry, computed (gas phase, Å, at the energy minimum)

### Cc1c(O)c(N)c(S(C)(=O)=O)c2c(C=O)c(CN)c(Br)cc12, C14H15BrN2O4S

Rotational constants (GHz): 0.335, 0.155, 0.114

37
Cc1c(O)c(N)c(S(C)(=O)=O)c2c(C=O)c(CN)c(Br)cc12 C14H15BrN2O4S
C -1.808 1.925 -1.080
C 0.823 -1.055 0.389
H -2.870 2.056 2.146
Br -3.043 3.114 -1.891
O 3.387 -1.049 -2.165
O 0.724 -3.515 1.233
C 1.345 0.239 -2.077
O -0.131 0.763 2.952
N 2.843 -2.377 -0.033
H -2.041 0.179 2.733
C -1.060 0.618 0.782
C 1.948 -1.392 -0.358
H 2.410 0.455 -3.962
H -3.245 3.139 0.839
H -4.695 1.530 -0.072
H 1.218 -0.815 3.388
H 2.458 -3.168 0.460
C 1.561 0.872 -3.422
H 1.226 -2.568 3.782
N -4.393 1.414 0.887
C -0.728 1.528 -1.819
O -0.992 -1.955 2.045
H 1.727 1.946 -3.333
H 2.462 -1.900 2.674
C 1.436 -1.814 3.026
C -0.022 0.040 -0.012
H 3.533 -0.515 -2.947
C -3.112 2.088 1.087
C 2.226 -0.663 -1.558
H -0.593 1.932 -2.810
H 0.692 0.720 -4.061
H -4.289 0.418 1.040
C 0.194 0.595 -1.300
C -1.976 1.524 0.259
S 0.375 -2.188 1.671
H 3.500 -2.594 -0.762
C -1.090 0.470 2.271

### Cc1c(O)cc2c(c1[Si](C)(C)C)[C@@H]1C[C@@H](P(C)C)[C@@H]1CC2, C18H29OPSi

Rotational constants (GHz): 0.412, 0.171, 0.134

50
Cc1c(O)cc2c(c1[Si](C)(C)C)[C@@H]1C[C@@H](P(C)C)[C@@H]1CC2 C18H29OPSi
C -2.045 1.395 1.186
C 3.525 0.871 -1.076
C -3.751 1.239 3.392
C 2.852 1.826 -0.332
C 3.805 -1.375 -2.087
C -1.572 0.974 -0.225
H 3.335 2.771 -0.102
C 0.961 0.345 -0.147
C -0.741 0.811 1.791
H 0.156 -4.285 -0.077
C 0.885 2.567 1.037
H -4.693 0.911 3.830
C 0.275 1.847 2.237
H -1.362 -2.716 -2.573
H -4.710 2.523 0.981
C 1.631 -0.630 -0.925
H -2.945 0.904 4.045
H 5.056 1.991 -1.255
H 3.732 -2.355 -1.624
C -1.046 -1.905 -1.913
H 1.081 1.357 2.789
H -1.201 1.808 -0.821
H -0.201 2.559 2.916
H -5.808 1.134 1.116
C 0.737 -3.383 0.123
H -2.284 0.408 -0.826
H 1.600 3.322 1.364
H 2.385 -3.674 -2.635
C 1.425 -3.199 -2.817
H 0.325 -2.906 1.013
C -0.420 0.146 0.411
Si 0.720 -2.245 -1.363
O 4.793 1.113 -1.541
H 1.759 -3.687 0.356
H -1.114 -0.976 -2.481
H 0.702 -3.986 -3.046
H 3.517 -1.475 -3.133
C -4.812 1.450 0.808
C 2.949 -0.369 -1.361
H -2.179 2.471 1.338
H -0.686 -0.906 0.449
C 1.577 1.569 0.148
H 4.845 -1.066 -2.060
P -3.546 0.489 1.728
H -3.741 2.330 3.347
H -4.714 1.252 -0.259
H 1.515 -2.575 -3.708
H 0.099 3.094 0.489
H -1.762 -1.851 -1.095
H -0.908 0.085 2.590

### Cc1c(O)cccc1S[C@@H](C)F, C9H11FOS

Rotational constants (GHz): 1.486, 0.540, 0.450

23
Cc1c(O)cccc1S[C@@H](C)F C9H11FOS
H -0.651 3.862 2.037
H 1.935 -0.208 1.202
C -0.513 -0.633 0.192
H -0.183 2.626 3.214
H -2.647 -0.754 0.079
C -0.470 1.906 1.216
H -1.115 2.042 0.350
C -1.717 -0.987 -0.418
H 2.683 -1.492 0.257
O 1.835 -1.887 -2.322
F 0.825 2.189 0.787
H -2.642 -1.905 -2.121
S -0.600 0.195 1.761
C 0.688 -1.573 -1.655
H -1.858 2.709 2.636
C -1.710 -1.631 -1.648
H 2.589 -1.575 -1.817
C 2.051 -0.602 0.199
C -0.816 2.834 2.352
C 0.719 -0.932 -0.410
H -0.470 -2.417 -3.232
H 2.574 0.156 -0.389
C -0.507 -1.923 -2.272

### Cc1c(O[C@@H](C=O)C(=O)OP(C)C)ccnc1C(F)(F)F, C12H13F3NO4P

Rotational constants (GHz): 0.419, 0.177, 0.151

34
Cc1c(O[C@@H](C=O)C(=O)OP(C)C)ccnc1C(F)(F)F C12H13F3NO4P
C 2.234 -1.625 -1.032
C 3.970 0.829 -0.672
C 0.333 -0.018 -1.218
H 1.885 -2.142 -0.138
H -2.399 2.003 3.277
C 0.690 2.329 -1.069
C -1.786 -1.025 -1.425
H 0.119 0.095 2.794
H -2.109 -0.334 -2.211
H -1.245 1.467 -1.363
O -1.645 -0.661 0.918
C 2.471 0.935 -0.882
F 4.256 0.059 0.392
C -0.191 1.267 -1.233
C 1.709 -0.219 -1.045
N 1.997 2.182 -0.890
O -3.576 -0.139 -0.120
H 1.842 -2.173 -1.886
O -1.720 -3.352 -2.029
H -3.114 1.882 1.666
H -0.417 -1.517 3.326
H -0.775 -0.104 4.320
F 4.540 2.005 -0.473
C -2.383 -2.387 -1.771
H 3.316 -1.662 -1.054
C -0.674 -0.460 3.294
H -3.485 -2.398 -1.767
O -0.398 -1.151 -1.365
H -1.338 1.925 1.853
P -2.278 -0.245 2.462
C -2.275 1.570 2.284
C -2.442 -0.546 -0.132
F 4.569 0.264 -1.732
H 0.319 3.346 -1.078

### Cc1c(O[C@@H](COC2(O)CC2)B(O)O)nc(C(C)(C)C)c(F)c1O, C15H23BFNO6

Rotational constants (GHz): 0.304, 0.151, 0.147

47
Cc1c(O[C@@H](COC2(O)CC2)B(O)O)nc(C(C)(C)C)c(F)c1O C15H23BFNO6
H -3.797 0.241 2.980
C -1.439 1.352 0.731
H -3.198 3.111 1.951
O 4.386 0.428 -1.013
H -0.193 -1.835 -1.906
O 1.692 0.580 -0.723
H -2.932 2.538 3.598
O -2.129 2.484 -2.674
H -0.826 -0.399 2.778
C 2.294 -0.129 0.379
H 1.336 2.313 -3.055
H 1.044 -4.556 -2.789
B 3.856 -0.145 0.096
C -2.085 1.881 -0.366
H 5.578 -0.724 0.762
C -0.008 -2.885 -1.732
C -1.468 1.966 -1.616
H 1.051 0.590 -3.252
H 0.738 -4.169 0.555
H -3.075 -0.649 1.637
C -1.127 0.598 3.095
C -2.094 1.232 2.099
H -1.600 3.261 2.692
C 0.562 1.545 -3.066
H 2.068 0.392 1.312
H 2.135 -2.019 1.362
C -3.341 0.347 1.995
C -2.481 2.625 2.609
O 2.131 -2.230 -0.701
H -4.083 0.769 1.321
C 0.411 1.003 -0.592
O 4.655 -0.733 1.023
H -0.876 -3.501 -1.552
H -0.121 1.761 -3.883
N -0.174 0.918 0.586
C 1.155 -3.526 -2.493
H 1.721 -2.889 -3.155
H -1.621 0.522 4.064
C 1.733 -1.530 0.470
C -0.171 1.508 -1.762
H 3.685 0.781 -1.568
C 1.271 -3.255 -1.049
H -0.225 1.197 3.209
H -3.009 2.742 -2.382
O 1.290 -4.359 -0.207
H 0.642 -1.498 0.535
F -3.359 2.346 -0.308